Conformers of CNc1cnon1, calculated (isolated molecules, atoms numbered as in the SMILES, hydrogens last, machine-learned potential, ±0.1 kcal/mol)

{"conformer": "1", "shape": "C1-N2-C3-C4 -171°", "energy_above_the_lowest_kcal_per_mol": 0.00}
{"conformer": "2", "shape": "C1-N2-C3-C4 -29°", "energy_above_the_lowest_kcal_per_mol": 1.09}